Bonds broken and formed (calculated, isolated molecules, 298.15 K, bond dissociation enthalpies in kJ/mol, machine-learned potential, ±2 kJ/mol):

C=Cc1nc2ccc(C)cc2[nH]1 + hydrogen bromide, Br -> C=CBr + Cc1ccc2nc[nH]c2c1
Broken: C-C in C=Cc1nc2ccc(C)cc2[nH]1 510, Br-H in hydrogen bromide, Br 365
Formed: C-Br in C=CBr 334, C-H in Cc1ccc2nc[nH]c2c1 483
ΔH = 875 - 817 = 58 kJ/mol